**Computed vibrations (gas phase, harmonic)**

**O=C(Cc1ccco1)/N=C/[C@@H]1CO1, C9H9NO3**

Frequencies (harmonic, cm-1): 20, 31, 52, 80, 113, 119, 142, 264, 317, 349, 357, 424, 474, 599, 609, 640, 674, 748, 792, 822, 839, 868, 879, 889, 899, 925, 935, 970, 999, 1031, 1096, 1103, 1155, 1160, 1167, 1180, 1214, 1236, 1242, 1262, 1291, 1321, 1338, 1422, 1442, 1455, 1528, 1551, 1650, 1726, 1775, 3070, 3071, 3116, 3127, 3178, 3215, 3260, 3271, 3295
Zero-point energy: 4.573 eV
Entropy at 298.15 K (vibrations below 60 cm^-1 counted as 60): 461.7 J/(mol K)
Rotational constants (GHz): 1.044, 0.606, 0.434

**O=C(Cc1ccco1)/N=C\[C@@H]1CO1, C9H9NO3**

Frequencies (harmonic, cm-1): 27, 30, 61, 88, 105, 119, 188, 284, 306, 339, 394, 469, 478, 608, 636, 651, 692, 747, 794, 801, 828, 857, 877, 880, 899, 921, 931, 969, 982, 1031, 1089, 1103, 1156, 1160, 1161, 1179, 1194, 1225, 1242, 1278, 1288, 1321, 1358, 1422, 1446, 1454, 1527, 1551, 1650, 1728, 1765, 3070, 3115, 3118, 3126, 3187, 3215, 3260, 3271, 3295
Zero-point energy: 4.584 eV
Entropy at 298.15 K (vibrations below 60 cm^-1 counted as 60): 456.0 J/(mol K)
Rotational constants (GHz): 1.078, 0.738, 0.510

**O=[N+]([O-])c1nc(Cl)n(/C=N/c2cccc3ccccc23)n1, C13H8ClN5O2**

Frequencies (harmonic, cm-1): 13, 26, 41, 45, 90, 119, 148, 156, 175, 185, 227, 254, 303, 317, 365, 386, 404, 440, 473, 476, 503, 538, 575, 586, 610, 646, 652, 657, 699, 735, 746, 788, 789, 803, 810, 848, 860, 884, 903, 916, 970, 977, 988, 1003, 1026, 1036, 1063, 1100, 1163, 1167, 1173, 1188, 1233, 1242, 1260, 1293, 1336, 1368, 1375, 1410, 1414, 1424, 1433, 1473, 1475, 1496, 1542, 1551, 1622, 1623, 1635, 1673, 1718, 3129, 3179, 3181, 3187, 3190, 3202, 3206, 3211
Zero-point energy: 5.463 eV
Entropy at 298.15 K (vibrations below 60 cm^-1 counted as 60): 549.7 J/(mol K)
Rotational constants (GHz): 0.679, 0.127, 0.114